## Reaction enthalpies from bond strengths, computed (gas phase, 298.15 K, bond dissociation enthalpies in kJ/mol, ±2 kJ/mol)

Oc1ccc(Cl)o1 + C -> COc1ccc(Cl)o1 + [H][H]; broken O-H in Oc1ccc(Cl)o1 274, C-H in C 438; formed O-C in COc1ccc(Cl)o1 183, H-H in [H][H] 435; ΔH 712 - 618 = 94 kJ/mol

C#Cc1cnccc1C=C + F -> C#CF + C=Cc1ccncc1; broken C-C in C#Cc1cnccc1C=C 584, F-H in F 570; formed C-F in C#CF 542, C-H in C=Cc1ccncc1 472; ΔH 1154 - 1014 = 140 kJ/mol